## Reaction enthalpies from bond strengths, calculated (gas phase, 298.15 K, bond dissociation enthalpies in kJ/mol, ±3 kJ/mol)

Cc1ccc(CC(N)c2ccco2)cc1 + CCl -> CCC(N)c1ccco1 + Cc1ccc(Cl)cc1
Broken: C-C in Cc1ccc(CC(N)c2ccco2)cc1 440.5, C-Cl in CCl 349.7
Formed: C-C in CCC(N)c1ccco1 379.6, C-Cl in Cc1ccc(Cl)cc1 406.8
ΔH = 790.2 - 786.4 = 3.8 kJ/mol